## Computed electron affinities of radicals (isolated molecules, 298.15 K, ±0.02 eV)

radical	anion	electron affinity (eV)
C[C](N)C(=O)OCO	C[C-](N)C(=O)OCO	1.260
C[C](N)C(=O)OCCO	C[C-](N)C(=O)OCCO	1.361
CC([NH])C(=O)OCO	CC([NH-])C(=O)OCO	1.365
C[C](N)C(=O)OCC#N	C[C-](N)C(=O)OCC#N	1.401
CC([NH])C(=O)OCCO	CC([NH-])C(=O)OCCO	1.532
CC([NH])C(=O)OCC#N	CC([NH-])C(=O)OCC#N	1.675
CC(N)C(=O)O[CH]C#N	CC(N)C(=O)O[CH-]C#N	1.822
CC(N)C(=O)OCC[O]	CC(N)C(=O)OCC[O-]	2.293